Calculated proton affinities of C=COCC(=C)CO (gas phase, 298.15 K, from a machine-learned potential, ±1.9 kJ/mol)

ion formed	atom	proton affinity (kJ/mol)
C=C[OH+]CC(=C)CO	O	846.6
C=COCC(=C)C[OH2+]	O	846.5